**Enthalpies of homolysis, calculated (gas phase, 298.15 K, ±0.5 kcal/mol)**

COC(=S)CC1CO1:

bond	radicals formed	enthalpy of homolysis (kcal/mol)
C-H	COC(=S)CC1[CH]O1 + [H] (hydrogen atom)	103.8
C-H	COC(=S)C[C]1CO1 + [H] (hydrogen atom)	103.3
C-H	[CH2]OC(=S)CC1CO1 + [H] (hydrogen atom)	99.5
C-O	C[O] (methoxy radical) + S=[C]CC1CO1	95.1
C-H	COC(=S)[CH]C1CO1 + [H] (hydrogen atom)	86.9
C-C	CO[C]=S + [CH2]C1CO1	86.8
C-C	[CH2]C(=S)OC + [CH]1CO1	84.9
C-O	[CH3] (methyl radical) + [O]C(=S)CC1CO1	63.5

COC(=S)CCC(=O)O:

bond	radicals formed	enthalpy of homolysis (kcal/mol)
O-H	COC(=S)CCC([O])=O + [H] (hydrogen atom)	110.2
C-O	COC(=S)CC[C]=O + [OH] (hydroxyl radical)	108.8
C-H	[CH2]OC(=S)CCC(=O)O + [H] (hydrogen atom)	99.5
C-H	COC(=S)C[CH]C(=O)O + [H] (hydrogen atom)	95.2
C-O	C[O] (methoxy radical) + O=C(O)CC[C]=S	94.9
C-C	[CH2]CC(=S)OC + O=[C]O	93.2
C-C	CO[C]=S + [CH2]CC(=O)O	89.4
C-H	COC(=S)[CH]CC(=O)O + [H] (hydrogen atom)	89.1
C-C	[CH2]C(=S)OC + [CH2]C(=O)O	75.2
C-O	[CH3] (methyl radical) + [O]C(=S)CCC(=O)O	61.9

COC(=S)CCC(C)=O:

bond	radicals formed	enthalpy of homolysis (kcal/mol)
C-H	[CH2]OC(=S)CCC(C)=O + [H] (hydrogen atom)	99.6
C-H	[CH2]C(=O)CCC(=S)OC + [H] (hydrogen atom)	96.8
C-O	C[O] (methoxy radical) + CC(=O)CC[C]=S	96.4
C-H	COC(=S)C[CH]C(C)=O + [H] (hydrogen atom)	93.8
C-C	CO[C]=S + [CH2]CC(C)=O	91.5
C-H	COC(=S)[CH]CC(C)=O + [H] (hydrogen atom)	90.3
C-C	[CH2]CC(=S)OC + C[C]=O (acetyl radical)	86.1
C-C	COC(=S)CC[C]=O + [CH3] (methyl radical)	86.1
C-C	[CH2]C(=S)OC + [CH2]C(C)=O	75.4
C-O	[CH3] (methyl radical) + CC(=O)CCC([O])=S	63.3

COC(=S)CCO:

bond	radicals formed	enthalpy of homolysis (kcal/mol)
O-H	COC(=S)CC[O] + [H] (hydrogen atom)	107.7
C-H	[CH2]OC(=S)CCO + [H] (hydrogen atom)	99.6
C-O	[CH2]CC(=S)OC + [OH] (hydroxyl radical)	97.0
C-H	COC(=S)C[CH]O + [H] (hydrogen atom)	96.7
C-O	C[O] (methoxy radical) + OCC[C]=S	96.2
C-C	CO[C]=S + [CH2]CO	92.2
C-H	COC(=S)[CH]CO + [H] (hydrogen atom)	90.8
C-C	[CH2]C(=S)OC + [CH2]O	78.4
C-O	[CH3] (methyl radical) + [O]C(=S)CCO	63.5

COC(=S)CF:

bond	radicals formed	enthalpy of homolysis (kcal/mol)
C-H	[CH2]OC(=S)CF + [H] (hydrogen atom)	99.8
C-F	[CH2]C(=S)OC + [F] (fluorine atom)	98.0
C-O	C[O] (methoxy radical) + FC[C]=S	93.3
C-C	CO[C]=S + [CH2]F	87.7
C-H	COC(=S)[CH]F + [H] (hydrogen atom)	86.0
C-O	[CH3] (methyl radical) + [O]C(=S)CF	62.5

COC(=S)CN(C)C:

bond	radicals formed	enthalpy of homolysis (kcal/mol)
C-H	[CH2]OC(=S)CN(C)C + [H] (hydrogen atom)	99.2
C-O	C[O] (methoxy radical) + CN(C)C[C]=S	93.8
C-H	[CH2]N(C)CC(=S)OC + [H] (hydrogen atom)	92.4
C-C	CO[C]=S + [CH2]N(C)C	79.8
C-N	C[N]CC(=S)OC + [CH3] (methyl radical)	79.2
C-H	COC(=S)[CH]N(C)C + [H] (hydrogen atom)	76.2
C-N	[CH2]C(=S)OC + C[N]C	67.2
C-O	[CH3] (methyl radical) + CN(C)CC([O])=S	62.6

COC(=S)CNC(C)=O:

bond	radicals formed	enthalpy of homolysis (kcal/mol)
N-H	COC(=S)C[N]C(C)=O + [H] (hydrogen atom)	109.1
C-H	[CH2]OC(=S)CNC(C)=O + [H] (hydrogen atom)	99.8
C-H	[CH2]C(=O)NCC(=S)OC + [H] (hydrogen atom)	99.1
C-O	C[O] (methoxy radical) + CC(=O)NC[C]=S	97.0
C-N	COC(=S)C[NH] + C[C]=O (acetyl radical)	96.5
C-C	COC(=S)CN[C]=O + [CH3] (methyl radical)	89.2
C-N	[CH2]C(=S)OC + CC([NH])=O	85.6
C-C	CO[C]=S + [CH2]NC(C)=O	84.0
C-H	COC(=S)[CH]NC(C)=O + [H] (hydrogen atom)	77.9
C-O	[CH3] (methyl radical) + CC(=O)NCC([O])=S	63.6

COC(=S)CO:

bond	radicals formed	enthalpy of homolysis (kcal/mol)
O-H	COC(=S)C[O] + [H] (hydrogen atom)	109.3
C-H	[CH2]OC(=S)CO + [H] (hydrogen atom)	99.9
C-O	C[O] (methoxy radical) + OC[C]=S	97.0
C-C	CO[C]=S + [CH2]O	88.1
C-O	[CH2]C(=S)OC + [OH] (hydroxyl radical)	85.0
C-H	COC(=S)[CH]O + [H] (hydrogen atom)	77.7
C-O	[CH3] (methyl radical) + [O]C(=S)CO	64.7